Calculated effects of one substituent (gas phase, 298.15 K, machine-learned potential, ±0.5 kcal/mol)

Bond dissociation enthalpy:

substituent,molecule,product,bond dissociation enthalpy (kcal/mol)
ethyl,CCc1cncc(C2CC2)c1,CCc1cn[c]c(C2CC2)c1 + [H],106.3
vinyl,C=Cc1cncc(C2CC2)c1,C=Cc1cn[c]c(C2CC2)c1 + [H],106.3
methylsulfonyl,CS(=O)(=O)c1cncc(C2CC2)c1,CS(=O)(=O)c1cn[c]c(C2CC2)c1 + [H],106.8
bromo,Brc1cncc(C2CC2)c1,Brc1cn[c]c(C2CC2)c1 + [H],106.9
acetoxy,CC(=O)Oc1cncc(C2CC2)c1,CC(=O)Oc1cn[c]c(C2CC2)c1 + [H],107.0

substituent,molecule,product,bond dissociation enthalpy (kcal/mol)
dihydroxyboryl,OB(O)C1CCCCC1 (dihydroxyborylcyclohexane),OB(O)C1CC[CH]CC1 + [H],99.0
4-pyridyl,c1cc(C2CCCCC2)ccn1 ((4-pyridyl)cyclohexane),[CH]1CCC(c2ccncc2)CC1 + [H],99.1
4-cyanophenyl,N#Cc1ccc(C2CCCCC2)cc1 ((4-cyanophenyl)cyclohexane),N#Cc1ccc(C2CC[CH]CC2)cc1 + [H],99.1
hydroxy,OC1CCCCC1 (cyclohexanol),OC1CC[CH]CC1 + [H],99.2
carboxy,O=C(O)C1CCCCC1 (carboxycyclohexane),O=C(O)C1CC[CH]CC1 + [H],99.2

Proton affinity:

substituent,molecule,product,proton affinity (kcal/mol)
carbamoyl,COc1cc(C(N)=O)no1,COc1cc(C(N)=O)[nH+]o1,207.4
acetyl,COc1cc(C(C)=O)no1,COc1cc(C(C)=O)[nH+]o1,207.9
ethynyl,C#Cc1cc(OC)on1,C#Cc1cc(OC)o[nH+]1,211.0
tert-butyl,COc1cc(C(C)(C)C)no1,COc1cc(C(C)(C)C)[nH+]o1,219.1
benzyl,COc1cc(Cc2ccccc2)no1,COc1cc(Cc2ccccc2)[nH+]o1,220.0